Calculated reaction energies (isolated molecules, 298.15 K, ±4 kJ/mol):

| reaction | ΔH (kJ/mol) |
| --- | --- |
| Cc1cccc(C(=O)NCS(C)(=O)=O)c1 + methane, C → CS(=O)(=O)CNC=O + Cc1cccc(C)c1 | 40.6 |
| Cc1cccc(C(=O)NCS(C)(=O)=O)c1 + chlorine, ClCl → Cc1cccc(C(=O)NCS(=O)(=O)CCl)c1 + hydrogen chloride, Cl | -92.3 |
| N#CCNC(=O)c1cccc(-c2ccccc2)c1 + nitric acid, O[N+](=O)[O-] → N#CCNC(=O)c1cc(-c2ccccc2)ccc1[N+](=O)[O-] + water, O | -105.2 |
| N#CCNC(=O)c1cccc(-c2ccccc2)c1 + water, O → NC(=O)CNC(=O)c1cccc(-c2ccccc2)c1 | -96.9 |
| N#CCNC(=O)c1cccc(Br)c1 + water, O → N#CCN + O=C(O)c1cccc(Br)c1 | 9.7 |
| N#CCNC(=O)c1cccc(Br)c1 + methane, C → Cc1cccc(Br)c1 + N#CCNC=O | 33.0 |
| N#CCNC(=O)c1cccc(C(F)(F)F)c1 + nitric acid, O[N+](=O)[O-] → N#CCNC(=O)c1cccc(C(F)(F)F)c1[N+](=O)[O-] + water, O | -79.4 |
| N#CCNC(=O)c1cccc(C(F)(F)F)c1 + methane, C → hydrogen cyanide, C#N + CCNC(=O)c1cccc(C(F)(F)F)c1 | 17.5 |
| N#CCNC(=O)c1cccc(C2CC2)c1 + chlorine, ClCl → N#CCNC(=O)c1cc(C2CC2)ccc1Cl + hydrogen chloride, Cl | -112.8 |
| N#CCNC(=O)c1cccc(C2CC2)c1 + chlorine, ClCl → N#CC(Cl)NC(=O)c1cccc(C2CC2)c1 + hydrogen chloride, Cl | -104.1 |
| N#CCNC(=O)c1cccc(F)c1 + water, O → NC(=O)CNC(=O)c1cccc(F)c1 | -96.2 |
| N#CCNC(=O)c1cccc(F)c1 + chlorine, ClCl → N#CCNC(=O)c1cccc(F)c1Cl + hydrogen chloride, Cl | -100.5 |